Calculated enthalpies of homolysis (isolated molecules, 298.15 K, ±2 kJ/mol):

N#CC(N)(CC(=O)O)CC1CCC1:

bond	radicals formed	enthalpy of homolysis (kJ/mol)
C-C	N#C[C](N)CC1CCC1 + [CH2]C(=O)O	290.4
C-C	N#C[C](N)CC(=O)O + [CH2]C1CCC1	302.9
C-N	N#C[C](CC(=O)O)CC1CCC1 + amino radical, [NH2]	328.1
C-C	[CH2]C(N)(C#N)CC(=O)O + [CH]1CCC1	385.3
C-C	[CH2]C(N)(C#N)CC1CCC1 + O=[C]O	392.4
C-H	N#CC(N)(C[C]1CCC1)CC(=O)O + hydrogen atom, [H]	407.4
C-H	N#CC(N)([CH]C(=O)O)CC1CCC1 + hydrogen atom, [H]	409.1
C-H	N#CC(N)([CH]C1CCC1)CC(=O)O + hydrogen atom, [H]	413.9
C-H	N#CC(N)(CC(=O)O)CC1[CH]CC1 + hydrogen atom, [H]	418.1
C-H	N#CC(N)(CC(=O)O)CC1C[CH]C1 + hydrogen atom, [H]	418.2
N-H	N#CC([NH])(CC(=O)O)CC1CCC1 + hydrogen atom, [H]	432.1
C-C	[C]#N + N[C](CC(=O)O)CC1CCC1	460.8
C-O	N#CC(N)(C[C]=O)CC1CCC1 + hydroxyl radical, [OH]	461.3
O-H	N#CC(N)(CC([O])=O)CC1CCC1 + hydrogen atom, [H]	465.9

COC(=O)CC(=O)Nc1cccc(C#N)c1:

bond	radicals formed	enthalpy of homolysis (kJ/mol)
C-C	[CH2]C(=O)OC + N#Cc1cccc(N[C]=O)c1	358.6
C-N	COC(=O)C[C]=O + N#Cc1cccc([NH])c1	370.8
C-C	CO[C]=O + [CH2]C(=O)Nc1cccc(C#N)c1	380.9
C-O	methyl radical, [CH3] + N#Cc1cccc(NC(=O)CC([O])=O)c1	382.0
C-H	COC(=O)[CH]C(=O)Nc1cccc(C#N)c1 + hydrogen atom, [H]	386.5
C-H	[CH2]OC(=O)CC(=O)Nc1cccc(C#N)c1 + hydrogen atom, [H]	419.5
N-H	COC(=O)CC(=O)[N]c1cccc(C#N)c1 + hydrogen atom, [H]	426.4
C-O	methoxy radical, C[O] + N#Cc1cccc(NC(=O)C[C]=O)c1	429.4
C-H	COC(=O)CC(=O)Nc1c[c]cc(C#N)c1 + hydrogen atom, [H]	473.9
C-N	COC(=O)CC([NH])=O + N#Cc1c[c]ccc1	476.0
C-H	COC(=O)CC(=O)Nc1[c]ccc(C#N)c1 + hydrogen atom, [H]	476.6
C-H	COC(=O)CC(=O)Nc1[c]c(C#N)ccc1 + hydrogen atom, [H]	481.0
C-H	COC(=O)CC(=O)Nc1cc[c]c(C#N)c1 + hydrogen atom, [H]	482.0
C-C	COC(=O)CC(=O)Nc1c[c]ccc1 + [C]#N	558.9

CC(C)(C)CC=CF:

bond	radicals formed	enthalpy of homolysis (kJ/mol)
C-C	tert-butyl radical, C[C](C)C + [CH2]C=CF	303.3
C-H	CC(C)(C)[CH]C=CF + hydrogen atom, [H]	359.9
C-C	methyl radical, [CH3] + C[C](C)CC=CF	367.5
C-H	[CH2]C(C)(C)CC=CF + hydrogen atom, [H]	429.6
C-C	[CH2]C(C)(C)C + [CH]=CF	440.2
C-H	CC(C)(C)C[C]=CF + hydrogen atom, [H]	464.2
C-H	CC(C)(C)CC=[C]F + hydrogen atom, [H]	472.4
C-F	[CH]=CCC(C)(C)C + fluorine atom, [F]	520.7

O=CC1CCCCC1(Cl)OC(F)(F)F:

bond	radicals formed	enthalpy of homolysis (kJ/mol)
C-C	formyl radical, [CH]=O + FC(F)(F)OC1(Cl)[CH]CCCC1	336.6
C-Cl	O=CC1CCCC[C]1OC(F)(F)F + chlorine atom, [Cl]	341.1
C-H	O=[C]C1CCCCC1(Cl)OC(F)(F)F + hydrogen atom, [H]	376.3
C-H	O=C[C]1CCCCC1(Cl)OC(F)(F)F + hydrogen atom, [H]	377.6
C-O	O=CC1CCCC[C]1Cl + [O]C(F)(F)F	393.5
C-O	[O]C1(Cl)CCCCC1C=O + F[C](F)F	404.6
C-H	O=CC1CCC[CH]C1(Cl)OC(F)(F)F + hydrogen atom, [H]	416.3
C-H	O=CC1[CH]CCCC1(Cl)OC(F)(F)F + hydrogen atom, [H]	417.9
C-H	O=CC1CC[CH]CC1(Cl)OC(F)(F)F + hydrogen atom, [H]	418.3
C-H	O=CC1C[CH]CCC1(Cl)OC(F)(F)F + hydrogen atom, [H]	419.2
C-F	O=CC1CCCCC1(Cl)O[C](F)F + fluorine atom, [F]	526.6